Calculated bonds broken and formed (isolated molecules, 298.15 K, bond dissociation enthalpies in kJ/mol, ±2 kJ/mol)

O=C(O)C(CO)CO + N -> NC(=O)C(CO)CO + O: ΔH -6.1 kJ/mol
  broken: C-O in O=C(O)C(CO)CO 464.5, N-H in N 448.6
  formed: C-N in NC(=O)C(CO)CO 422.8, O-H in O 496.4

O=C(Nc1ncc(CCO)s1)NC1CCSC1 + [H][H] -> Nc1ncc(CCO)s1 + O=CNC1CCSC1: ΔH 14.1 kJ/mol
  broken: N-C in O=C(Nc1ncc(CCO)s1)NC1CCSC1 337.9, H-H in [H][H] 435.4
  formed: N-H in Nc1ncc(CCO)s1 364.7, C-H in O=CNC1CCSC1 394.5